Computed bond lengths and angles of O=C(O)N1CCN(c2ccccc2)CC1 (isolated molecules, atoms numbered as in the SMILES, hydrogens last):

| bond | length (Å) |
| --- | --- |
| O1=C2 | 1.213 |
| C2-O3 | 1.358 |
| C2-N4 | 1.349 |
| N4-C5 | 1.458 |
| C5-C6 | 1.517 |
| C6-N7 | 1.447 |
| N7-C8 | 1.387 |
| C8:C9 | 1.403 |
| C9:C10 | 1.390 |
| C10:C11 | 1.389 |
| C11:C12 | 1.391 |
| C12:C13 | 1.387 |
| N7-C14 | 1.459 |
| C14-C15 | 1.518 |
| C15-N4 | 1.452 |
| C13:C8 | 1.405 |

| angle | value (degrees) |
| --- | --- |
| O1-C2-O3 | 122.6 |
| O1-C2-N4 | 126.0 |
| O3-C2-N4 | 111.4 |
| C2-N4-C5 | 122.7 |
| C2-N4-C15 | 119.3 |
| C5-N4-C15 | 117.7 |
| N4-C5-C6 | 109.4 |
| C5-C6-N7 | 110.3 |
| C6-N7-C8 | 119.8 |
| C6-N7-C14 | 116.6 |
| C8-N7-C14 | 119.4 |
| N7-C8-C9 | 121.7 |
| N7-C8-C13 | 120.3 |
| C9-C8-C13 | 118.0 |